Conformers (calculated, gas phase, atoms numbered as in the SMILES, hydrogens last, ±0.4 kJ/mol):

CC(=O)N/C(Br)=C/C(=N/O)[C@H]1CCCN(C)[C@H]1C:

| conformer | shape | ΔE (kJ/mol) |
| --- | --- | --- |
| 1 | C1-C2-N4-C5 -179°; C2-N4-C5-Br6 -168°; C5-C7-C8-N9 -53°; C8-N9-O10-H24 -179°; C7-C8-C11-C12 -56°; C8 on C11 axial; C16 on N15 equatorial; C18 on C17 equatorial | 0.0 |
| 2 | C1-C2-N4-C5 -180°; C2-N4-C5-Br6 -177°; C5-C7-C8-N9 -50°; C8-N9-O10-H24 -179°; C7-C8-C11-C12 -27°; C8 on C11 equatorial; C16 on N15 equatorial; C18 on C17 axial | 2.1 |
| 3 | C1-C2-N4-C5 2°; C2-N4-C5-Br6 131°; C5-C7-C8-N9 -45°; C8-N9-O10-H24 -179°; C7-C8-C11-C12 -64°; C8 on C11 axial; C16 on N15 equatorial; C18 on C17 equatorial | 3.0 |
| 4 | C1-C2-N4-C5 180°; C2-N4-C5-Br6 -174°; C5-C7-C8-N9 -49°; C8-N9-O10-H24 -179°; C7-C8-C11-C12 -28°; C8 on C11 equatorial; C16 on N15 axial; C18 on C17 axial | 6.7 |
| 5 | C1-C2-N4-C5 -16°; C2-N4-C5-Br6 -82°; C5-C7-C8-N9 -73°; C8-N9-O10-H24 -177°; C7-C8-C11-C12 -24°; C8 on C11 equatorial; C16 on N15 equatorial; C18 on C17 axial | 13.4 |

CC(=O)N/C(Br)=C/C(=N/O)[C@H]1CCCN(C)[C@@H]1C:

| conformer | shape | ΔE (kJ/mol) |
| --- | --- | --- |
| 1 | C1-C2-N4-C5 -176°; C2-N4-C5-Br6 -179°; C5-C7-C8-N9 -52°; C8-N9-O10-H24 179°; C7-C8-C11-C12 -61°; C8 on C11 equatorial; C16 on N15 axial; C18 on C17 equatorial | 0.0 |
| 2 | C1-C2-N4-C5 176°; C2-N4-C5-Br6 -173°; C5-C7-C8-N9 -48°; C8-N9-O10-H24 179°; C7-C8-C11-C12 -61°; C8 on C11 equatorial; C16 on N15 axial; C18 on C17 equatorial | 0.1 |
| 3 | C1-C2-N4-C5 178°; C2-N4-C5-Br6 -176°; C5-C7-C8-N9 -59°; C8-N9-O10-H24 179°; C7-C8-C11-C12 -73°; C8 on C11 equatorial; C16 on N15 axial; C18 on C17 equatorial | 0.2 |
| 4 | C1-C2-N4-C5 175°; C2-N4-C5-Br6 -160°; C5-C7-C8-N9 -66°; C8-N9-O10-H24 -178°; C7-C8-C11-C12 -29°; C8 on C11 axial; C16 on N15 equatorial; C18 on C17 axial | 2.4 |
| 5 | C1-C2-N4-C5 173°; C2-N4-C5-Br6 -152°; C5-C7-C8-N9 -158°; C8-N9-O10-H24 179°; C7-C8-C11-C12 104°; C8 on C11 equatorial; C16 on N15 axial; C18 on C17 equatorial | 11.7 |

CC(=O)N/C(Br)=C\C(=N/O)[C@H]1CCCN(C)[C@H]1C:

| conformer | shape | ΔE (kJ/mol) |
| --- | --- | --- |
| 1 | C1-C2-N4-C5 -8°; C2-N4-C5-Br6 75°; C5-C7-C8-N9 98°; C8-N9-O10-H24 178°; C7-C8-C11-C12 -37°; C8 on C11 axial; C16 on N15 equatorial; C18 on C17 equatorial; hydrogen bond N4-H···N15 1.83 Å | 0.0 |
| 2 | C1-C2-N4-C5 -177°; C2-N4-C5-Br6 56°; C5-C7-C8-N9 -56°; C8-N9-O10-H24 -173°; C7-C8-C11-C12 174°; C8 on C11 equatorial; C16 on N15 equatorial; C18 on C17 axial; hydrogen bond N4-H···O10 1.91 Å | 4.4 |
| 3 | C1-C2-N4-C5 177°; C2-N4-C5-Br6 -60°; C5-C7-C8-N9 55°; C8-N9-O10-H24 172°; C7-C8-C11-C12 -83°; C8 on C11 axial; C16 on N15 equatorial; C18 on C17 equatorial; hydrogen bond N4-H···O10 1.94 Å | 8.2 |
| 4 | C1-C2-N4-C5 179°; C2-N4-C5-Br6 -56°; C5-C7-C8-N9 57°; C8-N9-O10-H24 172°; C7-C8-C11-C12 -36°; C8 on C11 equatorial; C16 on N15 equatorial; C18 on C17 axial; hydrogen bond N4-H···O10 1.92 Å | 12.3 |